# Deprotonation enthalpies, calculated (gas phase, 298.15 K, from a machine-learned potential, ±0.02 eV)

## Sc1ccc(Br)o1

ion formed	atom	deprotonation enthalpy (eV)
[S-]c1ccc(Br)o1	S	14.357

## CC(=O)Nc1c[nH]c(S)c1[Si](C)(C)CS

ion formed	atom	deprotonation enthalpy (eV)
CC(=O)Nc1c[nH]c([S-])c1[Si](C)(C)CS	S	14.149
CC(=O)Nc1c[nH]c(S)c1[Si](C)(C)C[S-]	S	14.464
CC(=O)Nc1c[n-]c(S)c1[Si](C)(C)CS	N	14.717
CC(=O)[N-]c1c[nH]c(S)c1[Si](C)(C)CS	N	14.917
[CH2-]C(=O)Nc1c[nH]c(S)c1[Si](C)(C)CS	C	15.826

## C=Cc1ccnc(N)n1

ion formed	atom	deprotonation enthalpy (eV)
C=Cc1ccnc([NH-])n1	N	15.650

## N#CC(N)(CN)CB(O)O

ion formed	atom	deprotonation enthalpy (eV)
N#CC(N)(CN)CB([O-])O	O	14.879

## CCOc1c[nH]c(C)c1

ion formed	atom	deprotonation enthalpy (eV)
CCOc1c[n-]c(C)c1	N	15.550

## CC(C(=O)S)C(=O)Nc1c(S(=O)(=O)NC=NO)noc1C(C)C

ion formed	atom	deprotonation enthalpy (eV)
CC(C(=O)[S-])C(=O)Nc1c(S(=O)(=O)NC=NO)noc1C(C)C	S	13.522
CC(C(=O)S)C(=O)Nc1c(S(=O)(=O)[N-]C=NO)noc1C(C)C	N	13.837
C[C-](C(=O)S)C(=O)Nc1c(S(=O)(=O)NC=NO)noc1C(C)C	C	13.838
CC(C(=O)S)C(=O)[N-]c1c(S(=O)(=O)NC=NO)noc1C(C)C	N	13.931
CC(C(=O)S)C(=O)Nc1c(S(=O)(=O)NC=N[O-])noc1C(C)C	O	14.697

## N#Cc1cc(C(=O)O)n[nH]1

ion formed	atom	deprotonation enthalpy (eV)
N#Cc1cc(C(=O)O)n[n-]1	N	13.679
N#Cc1cc(C(=O)[O-])n[nH]1	O	14.464